# Conformers (computed, gas phase, atoms numbered as in the SMILES, hydrogens last, machine-learned potential, ±0.004 eV)

## N#C[C@](N)(CCl)Cc1ccco1

conformer: shape, relative energy (eV)
- 1: C2-C3-N4-H13 -64°; C2-C3-C5-Cl6 63°; C2-C3-C7-C8 60°; C3-C7-C8-C9 -88°, 0.000
- 2: C2-C3-N4-H13 -56°; C2-C3-C5-Cl6 64°; C2-C3-C7-C8 -60°; C3-C7-C8-C9 96°, 0.010
- 3: C2-C3-N4-H13 -67°; C2-C3-C5-Cl6 61°; C2-C3-C7-C8 169°; C3-C7-C8-C9 83°, 0.048
- 4: C2-C3-N4-H13 -174°; C2-C3-C5-Cl6 177°; C2-C3-C7-C8 61°; C3-C7-C8-C9 -90°, 0.049
- 5: C2-C3-N4-H13 -174°; C2-C3-C5-Cl6 179°; C2-C3-C7-C8 -62°; C3-C7-C8-C9 100°, 0.056

## N#C[C@](N)(CCl)Oc1ccccc1

- 1: C2-C3-N4-H14 62°; C2-C3-C5-Cl6 175°; C2-C3-O7-C8 -75°; C3-O7-C8-C9 -99°, 0.000
- 2: C2-C3-N4-H14 64°; C2-C3-C5-Cl6 175°; C2-C3-O7-C8 62°; C3-O7-C8-C9 -86°, 0.015
- 3: C2-C3-N4-H14 -71°; C2-C3-C5-Cl6 62°; C2-C3-O7-C8 -69°; C3-O7-C8-C9 -91°, 0.059
- 4: C2-C3-N4-H14 176°; C2-C3-C5-Cl6 -61°; C2-C3-O7-C8 -64°; C3-O7-C8-C9 86°, 0.087
- 5: C2-C3-N4-H14 57°; C2-C3-C5-Cl6 -61°; C2-C3-O7-C8 -75°; C3-O7-C8-C9 -148°, 0.119

## N#C[C@](N)(CCl)c1ccc([N+](=O)[O-])cc1

- 1: C2-C3-N4-H16 57°; C2-C3-C5-Cl6 62°; C2-C3-C7-C8 -157°; C9-C10-N11-O12 -178°, 0.000
- 2: C2-C3-N4-H16 67°; C2-C3-C5-Cl6 -59°; C2-C3-C7-C8 15°; C9-C10-N11-O12 -1°, 0.056
- 3: C2-C3-N4-H16 -59°; C2-C3-C5-Cl6 -179°; C2-C3-C7-C8 31°; C9-C10-N11-O12 -179°, 0.100
- 4: C2-C3-N4-H16 -170°; C2-C3-C5-Cl6 179°; C2-C3-C7-C8 -140°; C9-C10-N11-O12 -178°, 0.117
- 5: C2-C3-N4-H16 -57°; C2-C3-C5-Cl6 177°; C2-C3-C7-C8 -78°; C9-C10-N11-O12 -1°, 0.153